Computed conformers (gas phase, atoms numbered as in the SMILES, hydrogens last, machine-learned potential, ±0.4 kJ/mol)

**O=C(O)OCc1cccs1**

{"conformer": "1", "shape": "O1-C2-O3-H11 0°; O1-C2-O4-C5 4°; C2-O4-C5-C6 82°; O4-C5-C6-C7 -90°", "energy_above_the_lowest_kj_per_mol": 0.0}
{"conformer": "2", "shape": "O1-C2-O3-H11 1°; O1-C2-O4-C5 -2°; C2-O4-C5-C6 -85°; O4-C5-C6-C7 -101°", "energy_above_the_lowest_kj_per_mol": 0.5}
{"conformer": "3", "shape": "O1-C2-O3-H11 179°; O1-C2-O4-C5 -4°; C2-O4-C5-C6 -82°; O4-C5-C6-C7 90°", "energy_above_the_lowest_kj_per_mol": 4.5}
{"conformer": "4", "shape": "O1-C2-O3-H11 180°; O1-C2-O4-C5 -1°; C2-O4-C5-C6 -180°; O4-C5-C6-C7 -104°", "energy_above_the_lowest_kj_per_mol": 8.4}
{"conformer": "5", "shape": "O1-C2-O3-H11 0°; O1-C2-O4-C5 1°; C2-O4-C5-C6 -179°; O4-C5-C6-C7 -30°", "energy_above_the_lowest_kj_per_mol": 8.5}

**CC#C[C@]1([C@H](OC)c2nn[nH]n2)C[C@H](S)C[C@H](O)C[C@@H]1C(=O)OC**

{"conformer": "1", "shape": "C3-C4-C5-O6 -55°; C4-C5-O6-C7 159°; C4-C5-C8-N9 -79°; C13-C14-S15-H36 54°; C16-C17-O18-H40 51°", "energy_above_the_lowest_kj_per_mol": 0.0}
{"conformer": "2", "shape": "C3-C4-C5-O6 -72°; C4-C5-O6-C7 160°; C4-C5-C8-N9 52°; C13-C14-S15-H36 50°; C16-C17-O18-H40 57°", "energy_above_the_lowest_kj_per_mol": 6.0}
{"conformer": "3", "shape": "C3-C4-C5-O6 -170°; C4-C5-O6-C7 165°; C4-C5-C8-N9 76°; C13-C14-S15-H36 -62°; C16-C17-O18-H40 42°", "energy_above_the_lowest_kj_per_mol": 7.5}
{"conformer": "4", "shape": "C3-C4-C5-O6 -176°; C4-C5-O6-C7 164°; C4-C5-C8-N9 -90°; C13-C14-S15-H36 -61°; C16-C17-O18-H40 -59°", "energy_above_the_lowest_kj_per_mol": 8.6}
{"conformer": "5", "shape": "C3-C4-C5-O6 72°; C4-C5-O6-C7 171°; C4-C5-C8-N9 90°; C13-C14-S15-H36 -177°; C16-C17-O18-H40 40°", "energy_above_the_lowest_kj_per_mol": 12.2}

**CC#C[C@]1([C@H](OC)c2nn[nH]n2)C[C@H](S)C[C@@H](O)C[C@H]1C(=O)OC**

{"conformer": "1", "shape": "C3-C4-C5-O6 55°; C4-C5-O6-C7 161°; C4-C5-C8-N9 -109°; C13-C14-S15-H36 -67°; C16-C17-O18-H40 157°; hydrogen bond O18-H···O22 1.86 Å", "energy_above_the_lowest_kj_per_mol": 0.0}
{"conformer": "2", "shape": "C3-C4-C5-O6 71°; C4-C5-O6-C7 166°; C4-C5-C8-N9 -90°; C13-C14-S15-H36 162°; C16-C17-O18-H40 -177°", "energy_above_the_lowest_kj_per_mol": 3.0}
{"conformer": "3", "shape": "C3-C4-C5-O6 53°; C4-C5-O6-C7 154°; C4-C5-C8-N9 -87°; C13-C14-S15-H36 65°; C16-C17-O18-H40 176°", "energy_above_the_lowest_kj_per_mol": 15.8}
{"conformer": "4", "shape": "C3-C4-C5-O6 172°; C4-C5-O6-C7 166°; C4-C5-C8-N9 -111°; C13-C14-S15-H36 -60°; C16-C17-O18-H40 -40°", "energy_above_the_lowest_kj_per_mol": 16.7}
{"conformer": "5", "shape": "C3-C4-C5-O6 51°; C4-C5-O6-C7 165°; C4-C5-C8-N9 -129°; C13-C14-S15-H36 -180°; C16-C17-O18-H40 156°", "energy_above_the_lowest_kj_per_mol": 19.5}

**CC#C[C@]1([C@H](OC)c2nn[nH]n2)C[C@@H](S)C[C@H](O)C[C@H]1C(=O)OC**

{"conformer": "1", "shape": "C3-C4-C5-O6 82°; C4-C5-O6-C7 160°; C4-C5-C8-N9 -77°; C13-C14-S15-H36 -61°; C16-C17-O18-H40 -56°", "energy_above_the_lowest_kj_per_mol": 0.0}
{"conformer": "2", "shape": "C3-C4-C5-O6 78°; C4-C5-O6-C7 163°; C4-C5-C8-N9 -82°; C13-C14-S15-H36 -52°; C16-C17-O18-H40 -65°", "energy_above_the_lowest_kj_per_mol": 1.1}
{"conformer": "3", "shape": "C3-C4-C5-O6 174°; C4-C5-O6-C7 167°; C4-C5-C8-N9 -114°; C13-C14-S15-H36 175°; C16-C17-O18-H40 -179°", "energy_above_the_lowest_kj_per_mol": 5.1}
{"conformer": "4", "shape": "C3-C4-C5-O6 47°; C4-C5-O6-C7 162°; C4-C5-C8-N9 75°; C13-C14-S15-H36 -173°; C16-C17-O18-H40 61°", "energy_above_the_lowest_kj_per_mol": 16.9}
{"conformer": "5", "shape": "C3-C4-C5-O6 -66°; C4-C5-O6-C7 160°; C4-C5-C8-N9 55°; C13-C14-S15-H36 174°; C16-C17-O18-H40 -68°", "energy_above_the_lowest_kj_per_mol": 20.4}

**CC(C)[C@]1(NN)C[C@H]2C[C@H]3CCC[C@@H]3O[C@@H]2CS1**

{"conformer": "1", "shape": "C1-C2-C4-N5 74°; C2-C4-N5-N6 -177°; C4-N5-N6-H27 -83°; C2 on C4 axial; N5 on C4 equatorial; C9 on C8 equatorial; O15 on C16 equatorial; C7 on C8 equatorial; C11 on C10 equatorial; C13 on C14 equatorial; C17 on C16 equatorial", "energy_above_the_lowest_kj_per_mol": 0.0}
{"conformer": "2", "shape": "C1-C2-C4-N5 -56°; C2-C4-N5-N6 82°; C4-N5-N6-H27 -83°; C2 on C4 axial; N5 on C4 equatorial; C9 on C8 equatorial; O15 on C16 equatorial; C7 on C8 equatorial; C11 on C10 equatorial; C13 on C14 equatorial; C17 on C16 equatorial", "energy_above_the_lowest_kj_per_mol": 6.4}
{"conformer": "3", "shape": "C1-C2-C4-N5 69°; C2-C4-N5-N6 66°; C4-N5-N6-H27 -86°; C2 on C4 axial; N5 on C4 equatorial; C9 on C8 equatorial; O15 on C16 equatorial; C7 on C8 equatorial; C11 on C10 equatorial; C13 on C14 equatorial; C17 on C16 equatorial", "energy_above_the_lowest_kj_per_mol": 9.9}
{"conformer": "4", "shape": "C1-C2-C4-N5 88°; C2-C4-N5-N6 -68°; C4-N5-N6-H27 -91°; C2 on C4 axial; N5 on C4 equatorial; C9 on C8 equatorial; O15 on C16 equatorial; C7 on C8 equatorial; C11 on C10 equatorial; C13 on C14 equatorial; C17 on C16 equatorial", "energy_above_the_lowest_kj_per_mol": 12.1}
{"conformer": "5", "shape": "C1-C2-C4-N5 170°; C2-C4-N5-N6 58°; C4-N5-N6-H27 74°", "energy_above_the_lowest_kj_per_mol": 15.1}

**CC(C)[C@]1(NN)C[C@H]2C[C@@H]3CCC[C@@H]3O[C@@H]2CS1**

{"conformer": "1", "shape": "C1-C2-C4-N5 69°; C2-C4-N5-N6 80°; C4-N5-N6-H27 -150°; C2 on C4 axial; N5 on C4 equatorial; C9 on C8 equatorial; O15 on C16 equatorial; C7 on C8 equatorial; C11 on C10 axial; C13 on C14 equatorial; C17 on C16 equatorial", "energy_above_the_lowest_kj_per_mol": 0.0}
{"conformer": "2", "shape": "C1-C2-C4-N5 173°; C2-C4-N5-N6 168°; C4-N5-N6-H27 -82°", "energy_above_the_lowest_kj_per_mol": 6.1}
{"conformer": "3", "shape": "C1-C2-C4-N5 -53°; C2-C4-N5-N6 79°; C4-N5-N6-H27 -29°; C2 on C4 axial; N5 on C4 equatorial; C9 on C8 equatorial; O15 on C16 equatorial; C7 on C8 equatorial; C11 on C10 axial; C13 on C14 equatorial; C17 on C16 equatorial", "energy_above_the_lowest_kj_per_mol": 7.1}
{"conformer": "4", "shape": "C1-C2-C4-N5 75°; C2-C4-N5-N6 178°; C4-N5-N6-H27 86°", "energy_above_the_lowest_kj_per_mol": 11.3}
{"conformer": "5", "shape": "C1-C2-C4-N5 173°; C2-C4-N5-N6 47°; C4-N5-N6-H27 158°", "energy_above_the_lowest_kj_per_mol": 15.0}